Calculated bonds broken and formed (gas phase, 298.15 K, bond dissociation enthalpies in kJ/mol, from a machine-learned potential, ±2 kJ/mol):

CC1CCCCC1N + OO → CC1CCCCC1O + NO
Broken: C-N in CC1CCCCC1N 361.8, O-O in OO 209.5
Formed: C-O in CC1CCCCC1O 401.8, N-O in NO 265.9
ΔH = 571.3 - 667.7 = -96.4 kJ/mol